**Reaction enthalpies from bond strengths, calculated (isolated molecules, 298.15 K, bond dissociation enthalpies in kcal/mol, machine-learned potential, ±0.5 kcal/mol)**

ClCC1CC=CCC1 + OO → OCCl + OC1CC=CCC1; broken C-C in ClCC1CC=CCC1 88.3, O-O in OO 50.1; formed C-O in OCCl 94.6, C-O in OC1CC=CCC1 95.7; ΔH 138.4 - 190.3 = -51.9 kcal/mol